Reaction enthalpies from bond strengths (computed, isolated molecules, 298.15 K, bond dissociation enthalpies in kJ/mol, machine-learned potential, ±2 kJ/mol)

NCC1CCN(CN)C1 + [H][H] -> CN + NCN1CCCC1; broken C-C in NCC1CCN(CN)C1 335.0, H-H in [H][H] 435.4; formed C-H in CN 387.8, C-H in NCN1CCCC1 407.9; ΔH 770.4 - 795.7 = -25.3 kJ/mol

NCC1CCN(S)C1 + C -> CN + CC1CCN(S)C1; broken N-C in NCC1CCN(S)C1 359.1, C-H in C 438.0; formed N-C in CN 352.4, C-H in CC1CCN(S)C1 425.2; ΔH 797.1 - 777.6 = 19.5 kJ/mol

NCN1CCC(Br)C1 + C -> CN + CN1CCC(Br)C1; broken N-C in NCN1CCC(Br)C1 337.7, C-H in C 438.0; formed N-C in CN 352.4, C-H in CN1CCC(Br)C1 388.8; ΔH 775.7 - 741.2 = 34.5 kJ/mol